**Calculated binding of pairs of molecules (gas phase, best geometry found, against the relaxed molecules far apart, ±0.4 kJ/mol)**

pair: binding energy (kJ/mol); closest contact
Oc1ccccc1 with ClCl: 13.2; C···Cl 3.03 Å
CS/C=C/O with CNC(C)=O: 47.1; H···O 1.76 Å
Oc1ccccn1 with NC(N)=O: 59.8; H···O 1.69 Å
C=C(O)CC with CC(C)=O: 34.7; H···O 1.86 Å

15
Oc1ccccc1 and ClCl, binding energy 13.2 kJ/mol
O -0.71 2.28 0.73
C -0.59 1.05 0.17
C 0.32 0.77 -0.84
C 0.40 -0.52 -1.36
C -0.43 -1.52 -0.88
C -1.35 -1.23 0.13
C -1.43 0.05 0.66
H -0.06 2.87 0.33
H 0.97 1.55 -1.22
H 1.11 -0.73 -2.15
H -0.37 -2.52 -1.29
H -2.00 -2.01 0.50
H -2.13 0.29 1.45
Cl 2.41 -0.01 1.21
Cl 3.86 -0.30 2.55

23
CS/C=C/O and CNC(C)=O, binding energy 47.1 kJ/mol
C -1.18 3.59 -0.23
S -2.04 2.86 1.17
C -1.54 1.19 1.03
C -2.43 0.24 0.68
O -2.20 -1.08 0.61
H -1.55 3.17 -1.17
H -0.11 3.42 -0.15
H -1.37 4.66 -0.21
H -0.53 0.92 1.30
H -3.45 0.50 0.44
H -1.26 -1.26 0.80
C 0.21 -0.94 -1.65
N 1.43 -1.36 -0.99
C 1.46 -1.66 0.32
C 2.79 -2.10 0.88
O 0.46 -1.59 1.03
H -0.17 -0.03 -1.20
H 0.43 -0.75 -2.70
H -0.56 -1.71 -1.58
H 2.28 -1.45 -1.52
H 2.68 -3.11 1.27
H 3.04 -1.44 1.71
H 3.59 -2.08 0.15

20
Oc1ccccn1 and NC(N)=O, binding energy 59.8 kJ/mol
O 1.21 -0.47 1.45
C -0.11 -0.30 1.46
C -0.78 -0.43 2.69
C -2.14 -0.26 2.72
C -2.82 0.04 1.53
C -2.08 0.15 0.38
N -0.74 -0.02 0.32
H 1.59 -0.33 0.55
H -0.20 -0.66 3.57
H -2.68 -0.35 3.65
H -3.89 0.19 1.51
H -2.56 0.38 -0.57
N 2.90 0.49 -3.00
C 2.06 0.16 -1.96
N 0.74 0.16 -2.23
O 2.52 -0.11 -0.85
H 3.86 0.26 -2.83
H 2.57 0.30 -3.93
H 0.13 0.11 -1.41
H 0.41 0.67 -3.03